**Calculated deprotonation enthalpies (gas phase, 298.15 K, ±2 kJ/mol)**

O=CCNS(=O)(=O)c1cccc(CO)c1:

ion formed,atom,deprotonation enthalpy (kJ/mol)
O=C[CH-]NS(=O)(=O)c1cccc(CO)c1,C,1380
O=CC[N-]S(=O)(=O)c1cccc(CO)c1,N,1397
O=CCNS(=O)(=O)c1cccc(C[O-])c1,O,1498

C#CCC(=O)N(C)CC#N:

ion formed,atom,deprotonation enthalpy (kJ/mol)
C#C[CH-]C(=O)N(C)CC#N,C,1456
C#CCC(=O)N(C)[CH-]C#N,C,1483
[C-]#CCC(=O)N(C)CC#N,C,1522

O=C(CBr)Nc1cccc(C2CC2)c1:

ion formed,atom,deprotonation enthalpy (kJ/mol)
O=C(CBr)[N-]c1cccc(C2CC2)c1,N,1435
O=C([CH-]Br)Nc1cccc(C2CC2)c1,C,1496

CCC1C(=O)NC(=O)C1c1ccncc1:

ion formed,atom,deprotonation enthalpy (kJ/mol)
CCC1C(=O)NC(=O)[C-]1c1ccncc1,C,1392
CCC1C(=O)[N-]C(=O)C1c1ccncc1,N,1402
CC[C-]1C(=O)NC(=O)C1c1ccncc1,C,1464

O=S(=O)(O)OCC(O)CC1CC1:

ion formed,atom,deprotonation enthalpy (kJ/mol)
O=S(=O)([O-])OCC(O)CC1CC1,O,1288

C#CCc1cccc(Br)c1:

ion formed,atom,deprotonation enthalpy (kJ/mol)
[C-]#CCc1cccc(Br)c1,C,1569

Nc1ccc(CC=S)cc1:

ion formed,atom,deprotonation enthalpy (kJ/mol)
[NH-]c1ccc(CC=S)cc1,N,1503

C=Cc1cccc(C=CCS)c1:

ion formed,atom,deprotonation enthalpy (kJ/mol)
C=Cc1cccc(C=CC[S-])c1,S,1447

O=[N+]([O-])c1ccc(C2CC2)[nH]1:

ion formed,atom,deprotonation enthalpy (kJ/mol)
O=[N+]([O-])c1ccc(C2CC2)[n-]1,N,1401